Relaxed molecules, calculated positions (Å). Atoms in the order of the SMILES, hydrogens last

atom x y z
O1 -2.691 1.451 1.147
C2 -2.257 0.132 1.419
C3 -1.803 -0.593 0.156
C4 -0.617 0.077 -0.456
C5 -0.569 0.841 -1.552
C6 0.818 1.318 -1.875
C7 1.606 0.967 -0.601
C8 0.762 -0.080 0.125
O9 1.192 -1.436 -0.197
C10 1.945 -2.028 0.731
F11 1.284 -2.225 1.882
F12 3.038 -1.318 1.046
F13 2.333 -3.206 0.274
H14 -2.019 1.869 0.600
H15 -1.451 0.135 2.160
H16 -3.109 -0.382 1.858
H17 -1.549 -1.625 0.409
H18 -2.629 -0.613 -0.555
H19 -1.428 1.056 -2.174
H20 1.202 0.798 -2.755
H21 0.854 2.384 -2.095
H22 2.613 0.604 -0.790
H23 1.681 1.847 0.037
H24 0.791 0.026 1.210

Bonds of each atom but hydrogen, with their lengths:
O1: C2 1.415, H14 0.962
C2: O1 1.415, C3 1.525, H15 1.095, H16 1.088
C3: C2 1.525, C4 1.493, H17 1.092, H18 1.090
C4: C3 1.493, C5 1.337, C8 1.505
C5: C4 1.337, C6 1.502, H19 1.082
C6: C5 1.502, C7 1.539, H20 1.092, H21 1.089
C7: C6 1.539, C8 1.528, H22 1.087, H23 1.090
C8: C4 1.505, C7 1.528, O9 1.459, H24 1.091
O9: C8 1.459, C10 1.334
C10: O9 1.334, F11 1.342, F12 1.341, F13 1.322
F11: C10 1.342
F12: C10 1.341
F13: C10 1.322

Double bond: C4=C5

SMILES: OCCC1=CCC[C@@H]1OC(F)(F)F

---

atom x y z
O1 4.993 1.097 1.313
N2 4.374 0.256 0.677
O3 4.886 -0.571 -0.065
C4 2.915 0.240 0.810
C5 2.306 1.173 1.637
C6 0.926 1.147 1.755
C7 0.154 0.217 1.050
C8 -1.309 0.228 1.209
C9 -2.224 0.037 0.249
C10 -1.964 -0.153 -1.188
C11 -3.077 0.203 -2.167
C12 -2.721 -1.214 -1.932
F13 -3.605 -1.970 -1.216
C14 0.807 -0.723 0.245
C15 2.189 -0.715 0.118
H16 2.910 1.892 2.166
H17 0.432 1.867 2.395
H18 -1.667 0.441 2.209
H19 -3.267 0.054 0.540
H20 -0.953 0.022 -1.525
H21 -4.004 0.536 -1.725
H22 -2.813 0.657 -3.109
H23 -2.222 -1.797 -2.692
H24 0.230 -1.484 -0.260
H25 2.706 -1.437 -0.495

Bonds of each atom but hydrogen, with their lengths:
O1: N2 1.223
N2: O1 1.223, O3 1.223, C4 1.465
O3: N2 1.223
C4: N2 1.465, C5 1.388, C15 1.385
C5: C4 1.388, C6 1.385, H16 1.078
C6: C5 1.385, C7 1.399, H17 1.083
C7: C6 1.399, C8 1.472, C14 1.399
C8: C7 1.472, C9 1.340, H18 1.083
C9: C8 1.340, C10 1.473, H19 1.083
C10: C9 1.473, C11 1.524, C12 1.501, H20 1.080
C11: C10 1.524, C12 1.480, H21 1.080, H22 1.079
C12: C10 1.501, C11 1.480, F13 1.366, H23 1.080
F13: C12 1.366
C14: C7 1.399, C15 1.388, H24 1.080
C15: C4 1.385, C14 1.388, H25 1.079

Double bonds: O1=N2, C8=C9
Aromatic bonds: C4:C5, C4:C15, C5:C6, C6:C7, C7:C14, C14:C15

SMILES: O=[N+]([O-])c1ccc(/C=C\[C@@H]2C[C@@H]2F)cc1